Calculated tautomers (gas phase, 298.15 K, ±2 kJ/mol):

tautomer A,tautomer B,ΔH (A to B) (kJ/mol),ΔG (A to B) (kJ/mol),B at equilibrium (%)
COC(=O)CC(O)C#N,COC(O)=CC(O)C#N,111,108,<1
CSc1cccc(OCC(C)=O)c1,CSc1cccc(OC=C(C)O)c1,33,33,<1
CSc1cccc(OCC(C)=O)c1,C=C(O)COc1cccc(SC)c1,47,50,<1
CS(=O)(=O)CNC(=O)c1cccc(C(=O)O)c1,CS(=O)(=O)CN=C(O)c1cccc(C(=O)O)c1,43,46,<1
C=CCC1CCC1C(=O)O,C=CCC1CCC1=C(O)O,110,112,<1
CC(C)(C)CNC(=O)CF,CC(C)(C)CNC(O)=CF,120,121,<1
CC(C)(C)CNC(=O)CF,CC(C)(C)CN=C(O)CF,66,65,<1
NC(=O)C(N)C(=O)NCOC(F)(F)F,N=C(O)C(N)=C(O)NCOC(F)(F)F,110,114,<1
NC(=O)C(N)C(=O)NCOC(F)(F)F,N=C(O)C(N)C(=O)NCOC(F)(F)F,56,57,<1
NC(=O)C(N)C(=O)NCOC(F)(F)F,N=C(C(N)=O)C(O)NCOC(F)(F)F,97,97,<1
NC(=O)C(N)C(=O)NCOC(F)(F)F,N=C(O)C(=N)C(O)NCOC(F)(F)F,144,146,<1